## Isomers (calculated, isolated molecules, 298.15 K)

### C5H5F3O4 (±0.2 kcal/mol)

| isomer | ΔH relative to the lowest isomer listed (kcal/mol) |
| --- | --- |
| O=C(O)C/C(O)=C\OC(F)(F)F | 0.0 |
| O=C(O)C/C(O)=C/OC(F)(F)F | 0.2 |

### C12H20O3S (±0.3 kcal/mol)

| isomer | ΔH relative to the lowest isomer listed (kcal/mol) |
| --- | --- |
| CC(=O)[C@@]12CCC[C@@H]1CCC[C@@H]2S(C)(=O)=O | 0.0 |
| CC(=O)[C@@]12CCC[C@@H]1CCC[C@H]2S(C)(=O)=O | 3.4 |
| CC(=O)[C@@]12CCC[C@H]1CCC[C@H]2S(C)(=O)=O | 4.6 |
| CC(=O)[C@@]12CCC[C@H]1CCC[C@@H]2S(C)(=O)=O | 7.3 |

### C4H4N2O5 (±0.5 kcal/mol)

| isomer | ΔH relative to the lowest isomer listed (kcal/mol) |
| --- | --- |
| O=C1NC(=O)[C@@H]([N+](=O)[O-])[C@@H]1O | 0.0 |
| CC(=O)NC(=O)C(=O)[N+](=O)[O-] | 10.2 |
| O=C(O)[C@H]1NC(=O)[C@@H]1[N+](=O)[O-] | 13.1 |
| N#C[C@@](O)(CC(=O)O)[N+](=O)[O-] | 13.6 |
| N#CCOC(=O)OC[N+](=O)[O-] | 22.7 |
| O=C[C@@H](/C=C\[N+](=O)[O-])[N+](=O)[O-] | 102.2 |

### C11H11FN6O3S2 (±0.3 kcal/mol)

| isomer | ΔH relative to the lowest isomer listed (kcal/mol) |
| --- | --- |
| CS(=O)(=O)[C@@H](Sc1occc1[C@H](C#N)NN)c1cc(F)nnn1 | 0.0 |
| CS(=O)(=O)[C@@H](Sc1occc1[C@@H](C#N)NN)c1cc(F)nnn1 | 2.1 |